Calculated isomers of C5H6BrClO2 (gas phase, 298.15 K, ±0.4 kcal/mol):

isomer	ΔH relative to the lowest isomer listed (kcal/mol)
C=C[C@@H](Br)OC(=O)CCl	15.6
O=C(CBr)C(=O)CCCl	11.4
O=C(/C=C(\O)CCl)CBr	7.1
O=C(/C=C(\O)Br)CCCl	6.3
O=C(Br)CCC(=O)CCl	0.0